Geometry, computed (gas phase, Å, at the energy minimum)

13
C3H7N3
N 0.3621 0.3607 -1.0180
C 0.1686 -0.8249 -0.5518
C -0.6365 -0.1195 1.6799
H -0.4099 -2.1118 1.0853
H -0.2912 1.5078 0.5264
N -0.5103 1.2175 1.4686
H 1.3077 1.2501 -2.4851
H 0.3543 -1.6913 -1.1928
H -0.9963 1.8504 2.0727
N 0.7255 0.4360 -2.3619
H 1.2349 -0.3894 -2.6645
H -1.0050 -0.4038 2.6559
C -0.3039 -1.0817 0.7854
SMILES: N/C=C\C=N\N